Distorted molecules, calculated positions (Å) and forces (eV/Å, ±0.009). Atoms in the order of the SMILES, hydrogens last

C=C/C=C\C=C/C1CCC1

Energy above the relaxed shape: 1.037 eV

{"atoms": ["C", "C", "C", "C", "C", "C", "C", "C", "C", "C", "H", "H", "H", "H", "H", "H", "H", "H", "H", "H", "H", "H", "H", "H"],
 "positions": [[-4.735, -1.816, 0.205], [-3.572, -1.223, -0.097], [-2.424, -1.25, 0.788], [-1.219, -0.685, 0.559], [-0.846, 0.063, -0.625], [0.365, 0.604, -0.859], [1.564, 0.559, 0.013], [2.29, 1.892, 0.334], [3.633, 1.14, 0.227], [2.9, 0.065, -0.602], [-5.578, -1.783, -0.47], [-4.864, -2.346, 1.14], [-3.482, -0.703, -1.042], [-2.565, -1.782, 1.723], [-0.24, -0.838, 1.558], [-1.604, 0.198, -1.385], [0.501, 1.139, -1.794], [1.374, 0.021, 0.941], [2.042, 2.388, 1.27], [2.168, 2.598, -0.488], [3.943, 0.747, 1.194], [4.472, 1.656, -0.233], [3.166, -0.98, -0.459], [2.934, 0.3, -1.667]],
 "forces": [[-0.018, -0.008, 0.014], [0.031, 0.039, -0.062], [0.263, -0.077, 0.352], [2.685, -0.466, 2.822], [0.356, -0.024, 0.292], [0.006, -0.002, 0.0], [0.053, 0.03, 0.01], [-0.006, -0.003, 0.016], [-0.009, -0.008, 0.005], [0.0, -0.004, -0.05], [0.02, 0.004, 0.003], [0.003, -0.001, 0.004], [-0.002, 0.009, -0.016], [-0.019, 0.009, -0.039], [-3.335, 0.485, -3.323], [-0.056, -0.038, 0.034], [-0.003, 0.007, -0.01], [0.026, 0.03, -0.049], [-0.003, 0.003, -0.004], [0.002, 0.013, -0.016], [-0.002, 0.005, -0.002], [0.006, 0.002, -0.002], [-0.001, 0.001, 0.002], [0.006, -0.003, 0.018]]}

COC/C(=C/C1CCC1)C1CC1

Energy above the relaxed shape: 1.793 eV

{"atoms": ["C", "O", "C", "C", "C", "C", "C", "C", "C", "C", "C", "C", "H", "H", "H", "H", "H", "H", "H", "H", "H", "H", "H", "H", "H", "H", "H", "H", "H", "H"],
 "positions": [[1.676, 2.334, -1.645], [0.42, 2.134, -2.15], [-0.093, 0.907, -2.118], [-0.262, 0.416, -0.78], [0.275, -0.789, -0.393], [0.129, -1.476, 0.866], [-0.333, -2.93, 0.884], [0.632, -3.303, 2.031], [1.451, -2.02, 1.592], [-1.378, 1.056, 0.21], [-1.203, 2.43, 0.604], [-2.223, 2.117, -0.428], [2.019, 3.444, -1.668], [1.773, 1.956, -0.618], [2.342, 1.659, -2.265], [0.595, 0.241, -2.651], [-1.075, 1.0, -2.696], [0.988, -1.306, -1.123], [-0.424, -0.926, 1.662], [-1.481, -3.084, 1.091], [-0.154, -3.453, 0.007], [1.109, -4.258, 1.988], [0.233, -3.165, 3.021], [2.151, -2.345, 0.772], [1.918, -1.461, 2.309], [-1.844, 0.334, 0.858], [-1.561, 2.611, 1.651], [-0.314, 2.987, 0.199], [-2.055, 2.506, -1.385], [-3.345, 2.168, -0.037]],
 "forces": [[2.296, -0.236, -0.068], [-0.518, 4.778, -0.618], [-1.137, -1.461, -1.997], [-2.299, -2.736, 4.185], [0.826, 1.461, -2.345], [0.728, -0.545, 2.648], [-3.521, -0.128, 2.308], [0.206, 1.604, -0.747], [-1.254, -2.469, -3.076], [2.291, -2.194, -3.677], [0.831, 2.236, 1.768], [-3.703, -0.04, 2.585], [-0.892, -2.014, -0.277], [-0.057, 0.251, -0.005], [0.098, 0.984, 0.59], [-0.176, -0.463, -0.243], [1.172, -0.504, 0.786], [-0.998, 0.712, 0.872], [0.239, -0.166, -0.811], [2.035, 0.292, -0.323], [0.708, -0.865, -1.733], [0.405, -0.49, -0.135], [-0.417, 0.076, 0.243], [-0.374, 0.49, 0.877], [1.199, 1.546, 1.721], [-0.031, 0.115, 0.076], [0.604, 0.444, -1.229], [-0.971, -0.657, 0.95], [0.204, 0.097, -1.178], [2.508, -0.12, -1.142]]}